Relaxed molecules, calculated positions (Å). Atoms in the order of the SMILES, hydrogens last

N[C@H](O)C(=O)Cc1ccc(Cl)cc1:

Bonds of each atom but hydrogen, with their lengths:
N1: C2 1.45, H14 1.01, H15 1.01
C2: N1 1.45, O3 1.40, C4 1.53, H16 1.08
O3: C2 1.40, H17 0.97
C4: C2 1.53, O5 1.21, C6 1.51
O5: C4 1.21
C6: C4 1.51, C7 1.51, H18 1.09, H19 1.09
C7: C6 1.51, C8 1.39, C13 1.39
C8: C7 1.39, C9 1.39, H20 1.08
C9: C8 1.39, C10 1.39, H21 1.08
C10: C9 1.39, Cl11 1.73, C12 1.39
Cl11: C10 1.73
C12: C10 1.39, C13 1.39, H22 1.07
C13: C7 1.39, C12 1.39, H23 1.07

Double bond: C4=O5
Aromatic bonds: C7:C8, C7:C13, C8:C9, C9:C10, C10:C12, C12:C13

Angles: N1–C2–O3 114°, N1–C2–C4 108°, O3–C2–C4 109°, C2–C4–O5 119°, C2–C4–C6 118°, O5–C4–C6 123°, C4–C6–C7 111°, C6–C7–C8 119°, C6–C7–C13 121°, C8–C7–C13 119°, C7–C8–C9 121°, C8–C9–C10 119°, C9–C10–Cl11 120°, C9–C10–C12 121°, Cl11–C10–C12 119°, C10–C12–C13 119°, C7–C13–C12 121°

N1: at (1.36, 0.15, 2.50)
C2: at (-0.04, -0.04, 2.18)
O3: at (-0.88, -0.11, 3.30)
C4: at (-0.18, -1.33, 1.36)
O5: at (-0.92, -2.20, 1.75)
C6: at (0.62, -1.45, 0.08)
C7: at (0.19, -0.40, -0.92)
C8: at (-1.00, -0.57, -1.62)
C9: at (-1.43, 0.39, -2.53)
C10: at (-0.66, 1.53, -2.73)
Cl11: at (-1.18, 2.73, -3.86)
C12: at (0.53, 1.72, -2.03)
C13: at (0.95, 0.75, -1.13)
H14: at (1.47, 1.05, 2.95)
H15: at (1.65, -0.55, 3.17)
H16: at (-0.34, 0.79, 1.55)
H17: at (-1.30, -0.98, 3.26)
H18: at (1.67, -1.31, 0.32)
H19: at (0.46, -2.45, -0.31)
H20: at (-1.60, -1.45, -1.46)
H21: at (-2.35, 0.27, -3.08)
H22: at (1.12, 2.60, -2.20)
H23: at (1.86, 0.89, -0.58)

C#CC[C@H]1C=CCC[C@@H]1N(C)C:

Bonds of each atom but hydrogen, with their lengths:
C1: C2 1.20, H13 1.06
C2: C1 1.20, C3 1.46
C3: C2 1.46, C4 1.53, H14 1.09, H15 1.09
C4: C3 1.53, C5 1.50, C9 1.54, H16 1.10
C5: C4 1.50, C6 1.33, H17 1.09
C6: C5 1.33, C7 1.51, H18 1.08
C7: C6 1.51, C8 1.53, H19 1.10, H20 1.09
C8: C7 1.53, C9 1.52, H21 1.09, H22 1.10
C9: C4 1.54, C8 1.52, N10 1.47, H23 1.09
N10: C9 1.47, C11 1.45, C12 1.46
C11: N10 1.45, H24 1.09, H25 1.09, H26 1.10
C12: N10 1.46, H27 1.08, H28 1.10, H29 1.09

Double bond: C5=C6
Triple bond: C1#C2

Angles: C1–C2–C3 178°, C2–C3–C4 112°, C3–C4–C5 111°, C3–C4–C9 110°, C5–C4–C9 111°, C4–C5–C6 125°, C5–C6–C7 123°, C6–C7–C8 111°, C7–C8–C9 110°, C4–C9–C8 110°, C4–C9–N10 111°, C8–C9–N10 115°, C9–N10–C11 112°, C9–N10–C12 114°, C11–N10–C12 110°

C1: at (0.69, -4.20, 1.22)
C2: at (0.66, -3.00, 1.29)
C3: at (0.59, -1.54, 1.34)
C4: at (-0.16, -0.95, 0.14)
C5: at (-1.61, -1.34, 0.17)
C6: at (-2.62, -0.51, -0.06)
C7: at (-2.42, 0.93, -0.45)
C8: at (-0.98, 1.18, -0.89)
C9: at (-0.01, 0.58, 0.12)
N10: at (1.40, 0.97, -0.05)
C11: at (1.65, 2.32, 0.42)
C12: at (1.90, 0.81, -1.41)
H13: at (0.73, -5.26, 1.16)
H14: at (0.10, -1.23, 2.26)
H15: at (1.60, -1.13, 1.36)
H16: at (0.30, -1.36, -0.77)
H17: at (-1.81, -2.38, 0.42)
H18: at (-3.63, -0.87, 0.02)
H19: at (-2.67, 1.58, 0.40)
H20: at (-3.11, 1.20, -1.25)
H21: at (-0.80, 2.25, -1.01)
H22: at (-0.82, 0.71, -1.87)
H23: at (-0.30, 0.94, 1.11)
H24: at (1.32, 2.42, 1.45)
H25: at (2.72, 2.51, 0.38)
H26: at (1.15, 3.09, -0.19)
H27: at (2.97, 0.97, -1.41)
H28: at (1.45, 1.52, -2.12)
H29: at (1.71, -0.20, -1.77)

CS(=O)(=O)CC(=C=O)C(F)F:

Bonds of each atom but hydrogen, with their lengths:
C1: S2 1.76, H12 1.09, H13 1.09, H14 1.09
S2: C1 1.76, O3 1.43, O4 1.43, C5 1.78
O3: S2 1.43
O4: S2 1.43
C5: S2 1.78, C6 1.50, H15 1.09, H16 1.09
C6: C5 1.50, C7 1.33, C9 1.49
C7: C6 1.33, O8 1.15
O8: C7 1.15
C9: C6 1.49, F10 1.37, F11 1.35, H17 1.09
F10: C9 1.37
F11: C9 1.35

Double bonds: S2=O3, S2=O4, C6=C7, C7=O8

Angles: C1–S2–O3 108°, C1–S2–O4 109°, C1–S2–C5 105°, O3–S2–O4 120°, O3–S2–C5 106°, O4–S2–C5 108°, S2–C5–C6 113°, C5–C6–C7 123°, C5–C6–C9 120°, C7–C6–C9 118°, C6–C7–O8 178°, C6–C9–F10 111°, C6–C9–F11 111°, F10–C9–F11 105°

C1: at (2.07, 0.03, -0.34)
S2: at (1.16, -1.11, 0.65)
O3: at (1.11, -0.60, 1.99)
O4: at (1.64, -2.43, 0.40)
C5: at (-0.51, -1.02, 0.03)
C6: at (-1.15, 0.32, 0.26)
C7: at (-1.30, 0.84, 1.47)
O8: at (-1.46, 1.32, 2.50)
C9: at (-1.62, 1.12, -0.90)
F10: at (-0.58, 1.39, -1.75)
F11: at (-2.52, 0.43, -1.64)
H12: at (1.62, 1.02, -0.26)
H13: at (3.08, 0.02, 0.06)
H14: at (2.07, -0.32, -1.37)
H15: at (-1.02, -1.84, 0.54)
H16: at (-0.50, -1.25, -1.04)
H17: at (-2.07, 2.07, -0.61)